Computed vibrations (gas phase, harmonic)

O=S(=O)(N[C@H]1CCC[C@H](OCC2CC2)C1)[C@]12CCO[C@@]13C[C@H]3CC2, C18H29NO4S:

Harmonic vibrations (cm^-1): 15, 18, 29, 41, 44, 75, 108, 119, 134, 152, 179, 188, 199, 212, 237, 261, 275, 293, 308, 320, 341, 355, 360, 383, 400, 418, 436, 465, 473, 484, 501, 514, 537, 546, 603, 646, 668, 678, 698, 729, 763, 784, 811, 826, 830, 833, 842, 859, 863, 870, 891, 904, 915, 925, 932, 935, 939, 958, 960, 977, 996, 1005, 1009, 1022, 1026, 1044, 1053, 1058, 1062, 1067, 1075, 1081, 1089, 1094, 1113, 1119, 1136, 1141, 1167, 1169, 1180, 1184, 1201, 1204, 1208, 1225, 1231, 1236, 1239, 1253, 1258, 1262, 1292, 1299, 1310, 1317, 1324, 1329, 1331, 1344, 1350, 1355, 1374, 1378, 1382, 1386, 1389, 1401, 1407, 1419, 1440, 1463, 1474, 1481, 1486, 1490, 1492, 1493, 1499, 1510, 1512, 1518, 1520, 1525, 2974, 2980, 3010, 3030, 3035, 3038, 3047, 3052, 3061, 3063, 3071, 3075, 3078, 3091, 3100, 3112, 3114, 3131, 3141, 3146, 3148, 3151, 3162, 3174, 3202, 3225, 3229, 3242, 3512
Zero-point energy: 290.1 kcal/mol
Entropy at 298.15 K (vibrations below 60 cm^-1 counted as 60): 644.6 J/(mol K)
Rotational constants (GHz): 0.386, 0.151, 0.133

O=S(=O)(N[C@H]1CCC[C@H](OCC2CC2)C1)[C@@]12CCO[C@]13C[C@@H]3CC2, C18H29NO4S:

Harmonic vibrations (cm^-1): 20, 28, 39, 58, 65, 81, 116, 127, 142, 164, 170, 198, 205, 210, 245, 275, 278, 291, 292, 309, 319, 347, 349, 385, 396, 416, 432, 456, 464, 498, 510, 520, 537, 558, 594, 602, 644, 678, 702, 710, 757, 785, 809, 814, 816, 825, 832, 849, 860, 867, 886, 899, 904, 915, 922, 936, 947, 964, 977, 982, 999, 1006, 1015, 1021, 1029, 1050, 1054, 1060, 1068, 1074, 1077, 1088, 1093, 1108, 1110, 1118, 1137, 1140, 1155, 1171, 1173, 1177, 1183, 1199, 1207, 1232, 1233, 1237, 1242, 1253, 1254, 1260, 1286, 1291, 1293, 1311, 1318, 1331, 1338, 1344, 1354, 1360, 1370, 1384, 1385, 1391, 1394, 1400, 1404, 1416, 1444, 1457, 1462, 1481, 1485, 1489, 1492, 1496, 1497, 1508, 1515, 1517, 1518, 1529, 2976, 2987, 3004, 3024, 3036, 3045, 3046, 3050, 3059, 3076, 3077, 3087, 3095, 3100, 3113, 3120, 3126, 3130, 3131, 3141, 3144, 3148, 3151, 3163, 3205, 3224, 3231, 3248, 3552
Zero-point energy: 290.1 kcal/mol
Entropy at 298.15 K (vibrations below 60 cm^-1 counted as 60): 641.2 J/(mol K)
Rotational constants (GHz): 0.334, 0.196, 0.166

C=C(/C=C/C(=O)O)[N+](=O)[O-], C5H5NO4:

Harmonic vibrations (cm^-1): 37, 49, 118, 138, 174, 230, 338, 362, 421, 485, 581, 607, 637, 663, 691, 757, 812, 882, 895, 958, 965, 976, 1008, 1164, 1260, 1288, 1327, 1387, 1397, 1435, 1591, 1652, 1708, 1798, 3169, 3179, 3254, 3285, 3774
Zero-point energy: 65.0 kcal/mol
Entropy at 298.15 K (vibrations below 60 cm^-1 counted as 60): 406.8 J/(mol K)
Rotational constants (GHz): 3.044, 0.677, 0.565

C=C(/C=C\C(=O)O)[N+](=O)[O-], C5H5NO4:

Harmonic vibrations (cm^-1): 30, 38, 47, 182, 209, 287, 324, 406, 440, 528, 562, 592, 627, 642, 741, 789, 820, 834, 853, 907, 980, 991, 1013, 1168, 1194, 1268, 1342, 1376, 1422, 1475, 1591, 1688, 1698, 1795, 3194, 3194, 3211, 3308, 3774
Zero-point energy: 65.1 kcal/mol
Entropy at 298.15 K (vibrations below 60 cm^-1 counted as 60): 405.5 J/(mol K)
Rotational constants (GHz): 3.317, 0.705, 0.610

CC(C)Cc1cccc(N)c1, C10H15N:

Harmonic vibrations (cm^-1): 36, 63, 96, 222, 226, 245, 257, 275, 283, 315, 390, 413, 428, 458, 534, 558, 622, 663, 708, 762, 798, 831, 879, 888, 889, 931, 956, 978, 982, 982, 1014, 1082, 1117, 1138, 1152, 1184, 1198, 1202, 1250, 1304, 1327, 1346, 1349, 1373, 1378, 1406, 1421, 1486, 1494, 1498, 1503, 1510, 1516, 1533, 1641, 1656, 1669, 3018, 3023, 3024, 3029, 3069, 3095, 3101, 3109, 3118, 3156, 3170, 3178, 3196, 3565, 3667
Zero-point energy: 144.3 kcal/mol
Entropy at 298.15 K (vibrations below 60 cm^-1 counted as 60): 433.3 J/(mol K)
Rotational constants (GHz): 2.226, 0.613, 0.537